# Bond dissociation enthalpies, computed (gas phase, 298.15 K, some bonds left out, ±0.02 eV)

## O=CC1(Cl)CC1C=NO

bond	radicals formed	bond dissociation enthalpy (eV)
N-O	[N]=CC1CC1(Cl)C=O + [OH]	2.720
O-H	[O]N=CC1CC1(Cl)C=O + [H]	3.679
C-Cl	O=C[C]1CC1C=NO + [Cl]	3.767
C-C	[CH]=O + ON=CC1C[C]1Cl	3.911
C-H	O=[C]C1(Cl)CC1C=NO + [H]	4.003
C-H	O=CC1(Cl)C[C]1C=NO + [H]	4.223
C-H	O=CC1(Cl)CC1[C]=NO + [H]	4.568
C-C	O=CC1(Cl)[CH]C1 + [CH]=NO	4.613
C-H	O=CC1(Cl)[CH]C1C=NO + [H]	4.791

## CC(=O)Oc1ccc([N+](=O)[O-])cn1

bond	radicals formed	bond dissociation enthalpy (eV)
C-N	CC(=O)Oc1cc[c]cn1 + O=[N+][O-]	3.146
C-O	C[C]=O + [O]c1ccc([N+](=O)[O-])cn1	3.580
C-C	[CH3] + O=[C]Oc1ccc([N+](=O)[O-])cn1	4.044
C-H	[CH2]C(=O)Oc1ccc([N+](=O)[O-])cn1 + [H]	4.275
C-O	CC([O])=O + O=[N+]([O-])c1cc[c]nc1	4.294
C-H	CC(=O)Oc1ccc([N+](=O)[O-])[c]n1 + [H]	4.782
C-H	CC(=O)Oc1[c]cc([N+](=O)[O-])cn1 + [H]	4.949
C-H	CC(=O)Oc1c[c]c([N+](=O)[O-])cn1 + [H]	5.021

## COC(=O)C1CC(N(C)C)CCC1=O

bond	radicals formed	bond dissociation enthalpy (eV)
C-N	C[N]C1CCC(=O)C(C(=O)OC)C1 + [CH3]	3.403
C-N	COC(=O)C1C[CH]CCC1=O + C[N]C	3.415
C-C	CO[C]=O + CN(C)C1C[CH]C(=O)CC1	3.674
C-O	[CH3] + CN(C)C1CCC(=O)C(C([O])=O)C1	3.837
C-H	COC(=O)C1CC(N(C)C)C[CH]C1=O + [H]	4.012
C-H	COC(=O)[C]1CC(N(C)C)CCC1=O + [H]	4.028
C-H	[CH2]N(C)C1CCC(=O)C(C(=O)OC)C1 + [H]	4.030
C-H	COC(=O)C1C[C](N(C)C)CCC1=O + [H]	4.032
C-H	COC(=O)C1CC(N(C)C)[CH]CC1=O + [H]	4.313
C-H	COC(=O)C1[CH]C(N(C)C)CCC1=O + [H]	4.317
C-H	[CH2]OC(=O)C1CC(N(C)C)CCC1=O + [H]	4.361
C-O	C[O] + CN(C)C1CCC(=O)C([C]=O)C1	4.410

## CC(=O)NCOC(=O)C(O)OC(C)=O

bond	radicals formed	bond dissociation enthalpy (eV)
C-O	CC(=O)NCOC(=O)[CH]O + CC([O])=O	3.338
C-H	CC(=O)NCOC(=O)[C](O)OC(C)=O + [H]	3.846
C-O	[CH2]NC(C)=O + CC(=O)OC(O)C([O])=O	3.862
C-C	CC(=O)NCO[C]=O + CC(=O)O[CH]O	3.868
C-C	[CH3] + CC(=O)OC(O)C(=O)OCN[C]=O	3.933
C-O	CC(=O)NCOC(=O)[CH]OC(C)=O + [OH]	4.045
C-C	CC(=O)NCOC(=O)C(O)O[C]=O + [CH3]	4.175
C-N	C[C]=O + CC(=O)OC(O)C(=O)OC[NH]	4.272
C-H	[CH2]C(=O)OC(O)C(=O)OCNC(C)=O + [H]	4.282
C-H	[CH2]C(=O)NCOC(=O)C(O)OC(C)=O + [H]	4.295
C-O	CC(=O)NCOC(=O)C([O])O + C[C]=O	4.330
C-H	CC(=O)N[CH]OC(=O)C(O)OC(C)=O + [H]	4.362
C-O	CC(=O)NC[O] + CC(=O)OC(O)[C]=O	4.437
O-H	CC(=O)NCOC(=O)C([O])OC(C)=O + [H]	4.767
N-H	CC(=O)[N]COC(=O)C(O)OC(C)=O + [H]	4.837

## CC=NCOC

bond	radicals formed	bond dissociation enthalpy (eV)
C-N	CC=[N] + [CH2]OC	3.210
C-O	[CH2]N=CC + C[O]	3.310
C-H	CC=N[CH]OC + [H]	3.525
C-O	CC=NC[O] + [CH3]	3.567
C-H	[CH2]C=NCOC + [H]	3.950
C-C	[CH3] + [CH]=NCOC	3.971
C-H	[CH2]OCN=CC + [H]	4.158
C-H	C[C]=NCOC + [H]	4.215

## COc1ccnc([N+](=O)[O-])n1

bond	radicals formed	bond dissociation enthalpy (eV)
C-N	COc1ccn[c]n1 + O=[N+][O-]	2.780
C-O	[CH3] + [O]c1ccnc([N+](=O)[O-])n1	3.620
C-H	[CH2]Oc1ccnc([N+](=O)[O-])n1 + [H]	4.326
C-O	C[O] + O=[N+]([O-])c1n[c]ccn1	4.708
C-H	COc1c[c]nc([N+](=O)[O-])n1 + [H]	4.748
C-H	COc1[c]cnc([N+](=O)[O-])n1 + [H]	5.077

## CN(C)c1ccnc(N(C)C)c1

bond	radicals formed	bond dissociation enthalpy (eV)
C-N	C[N]c1cc(N(C)C)ccn1 + [CH3]	3.202
C-N	[CH3] + C[N]c1ccnc(N(C)C)c1	3.218
C-H	[CH2]N(C)c1cc(N(C)C)ccn1 + [H]	3.913
C-H	[CH2]N(C)c1ccnc(N(C)C)c1 + [H]	3.925
C-N	CN(C)c1c[c]ncc1 + C[N]C	4.139
C-N	C[N]C + CN(C)c1c[c]ccn1	4.177
C-H	CN(C)c1c[c]nc(N(C)C)c1 + [H]	4.619
C-H	CN(C)c1[c]c(N(C)C)ncc1 + [H]	4.782
C-H	CN(C)c1[c]cnc(N(C)C)c1 + [H]	4.908

## CN(C)C1CCC(S)C1=O

bond	radicals formed	bond dissociation enthalpy (eV)
C-S	CN(C)C1CC[CH]C1=O + [SH]	2.881
C-N	C[N]C + O=C1[CH]CCC1S	3.025
C-H	CN(C)[C]1CCC(S)C1=O + [H]	3.176
C-N	[CH3] + C[N]C1CCC(S)C1=O	3.326
C-H	CN(C)C1CC[C](S)C1=O + [H]	3.435
S-H	CN(C)C1CCC([S])C1=O + [H]	3.800
C-H	[CH2]N(C)C1CCC(S)C1=O + [H]	4.016
C-H	CN(C)C1C[CH]C(S)C1=O + [H]	4.257
C-H	CN(C)C1[CH]CC(S)C1=O + [H]	4.300